Computed bond strengths (isolated molecules, 298.15 K, some bonds left out, from a machine-learned potential, ±2 kJ/mol):

**CN=C(CC1CCC1)N(C)C**

bond: radicals formed, bond dissociation enthalpy (kJ/mol)
C-H: CN=C(CC1[CH]CC1)N(C)C + [H], 419.3
C-H: CN=C(CC1C[CH]C1)N(C)C + [H], 418.6
C-H: CN=C(C[C]1CCC1)N(C)C + [H], 409.0
C-H: CN=C([CH]C1CCC1)N(C)C + [H], 381.7
C-H: [CH2]N(C)C(CC1CCC1)=NC + [H], 377.7
C-H: [CH2]N=C(CC1CCC1)N(C)C + [H], 363.2
C-C: CN=[C]N(C)C + [CH2]C1CCC1, 356.0
C-N: CN=[C]CC1CCC1 + C[N]C, 349.4
C-C: [CH2]C(=NC)N(C)C + [CH]1CCC1, 346.9
C-N: C[N]C(CC1CCC1)=NC + [CH3], 314.9
C-N: [CH3] + CN(C)C(=[N])CC1CCC1, 311.2

**CS(=O)CC(Cl)CCl**

C-H: [CH2]S(=O)CC(Cl)CCl + [H], 426.7
C-H: CS(=O)[CH]C(Cl)CCl + [H], 410.3
C-H: CS(=O)CC(Cl)[CH]Cl + [H], 405.9
C-H: CS(=O)C[C](Cl)CCl + [H], 389.4
C-C: [CH2]S(C)=O + Cl[CH]CCl, 363.1
C-C: CS(=O)C[CH]Cl + [CH2]Cl, 353.4
C-Cl: [CH2]C(Cl)CS(C)=O + [Cl], 349.2
C-Cl: CS(=O)C[CH]CCl + [Cl], 337.3
C-S: [CH3] + O=[S]CC(Cl)CCl, 228.2
C-S: C[S]=O + [CH2]C(Cl)CCl, 221.1

**ON=Cc1cccc(CCc2ccc[nH]2)c1**

C-H: ON=Cc1cccc(CCc2cc[c][nH]2)c1 + [H], 501.1
C-H: ON=Cc1cccc(CCc2c[c]c[nH]2)c1 + [H], 498.7
C-H: ON=Cc1cccc(CCc2[c]cc[nH]2)c1 + [H], 498.4
C-H: ON=Cc1[c]ccc(CCc2ccc[nH]2)c1 + [H], 475.1
C-H: ON=Cc1cc[c]c(CCc2ccc[nH]2)c1 + [H], 471.4
C-C: [CH2]Cc1cccc(C=NO)c1 + [c]1ccc[nH]1, 471.2
C-H: ON=Cc1[c]c(CCc2ccc[nH]2)ccc1 + [H], 471.0
C-H: ON=Cc1c[c]cc(CCc2ccc[nH]2)c1 + [H], 470.9
C-C: [CH]=NO + [c]1cccc(CCc2ccc[nH]2)c1, 470.1
C-C: ON=Cc1c[c]ccc1 + [CH2]Cc1ccc[nH]1, 438.0
C-H: ON=[C]c1cccc(CCc2ccc[nH]2)c1 + [H], 434.7
N-H: ON=Cc1cccc(CCC2=CC=C[N]2)c1 + [H], 386.6
C-H: ON=Cc1cccc([CH]Cc2ccc[nH]2)c1 + [H], 376.9
C-H: ON=Cc1cccc(C[CH]c2ccc[nH]2)c1 + [H], 362.7
O-H: [O]N=Cc1cccc(CCc2ccc[nH]2)c1 + [H], 346.8
C-C: [CH2]c1cccc(C=NO)c1 + [CH2]c1ccc[nH]1, 269.7
N-O: [OH] + [N]=Cc1cccc(CCc2ccc[nH]2)c1, 262.0

**CS(=O)(=O)N1CC(Cc2ccccc2)CC1=O**

C-H: CS(=O)(=O)N1CC(Cc2cc[c]cc2)CC1=O + [H], 473.2
C-H: CS(=O)(=O)N1CC(Cc2c[c]ccc2)CC1=O + [H], 472.5
C-H: CS(=O)(=O)N1CC(Cc2[c]cccc2)CC1=O + [H], 469.2
C-H: [CH2]S(=O)(=O)N1CC(Cc2ccccc2)CC1=O + [H], 439.2
C-C: [CH2]C1CC(=O)N(S(C)(=O)=O)C1 + [c]1ccccc1, 437.9
C-H: CS(=O)(=O)N1C[C](Cc2ccccc2)CC1=O + [H], 410.2
C-H: CS(=O)(=O)N1[CH]C(Cc2ccccc2)CC1=O + [H], 397.6
C-H: CS(=O)(=O)N1CC(Cc2ccccc2)[CH]C1=O + [H], 396.4
C-H: CS(=O)(=O)N1CC([CH]c2ccccc2)CC1=O + [H], 377.5
C-S: [CH3] + O=C1CC(Cc2ccccc2)CN1[S](=O)=O, 330.0
N-S: C[S](=O)=O + O=C1CC(Cc2ccccc2)C[N]1, 329.5
C-C: CS(=O)(=O)N1C[CH]CC1=O + [CH2]c1ccccc1, 326.2

**Oc1cc(-c2cccs2)ccn1**

C-C: Oc1c[c]ccn1 + [c]1cccs1, 516.8
C-H: Oc1cc(-c2cc[c]s2)ccn1 + [H], 492.7
C-H: Oc1cc(-c2c[c]cs2)ccn1 + [H], 483.9
C-H: Oc1cc(-c2[c]ccs2)ccn1 + [H], 482.3
C-O: [OH] + [c]1cc(-c2cccs2)ccn1, 482.1
C-H: Oc1[c]c(-c2cccs2)ccn1 + [H], 480.2
C-H: Oc1cc(-c2cccs2)[c]cn1 + [H], 479.8
C-H: Oc1cc(-c2cccs2)c[c]n1 + [H], 455.2
O-H: [O]c1cc(-c2cccs2)ccn1 + [H], 407.8

**COC1CSC(C(=O)O)N1**

C-O: COC1CSC([C]=O)N1 + [OH], 459.1
N-H: COC1CSC(C(=O)O)[N]1 + [H], 412.4
C-H: [CH2]OC1CSC(C(=O)O)N1 + [H], 400.4
C-H: CO[C]1CSC(C(=O)O)N1 + [H], 400.3
C-H: COC1[CH]SC(C(=O)O)N1 + [H], 388.9
C-O: [CH3] + [O]C1CSC(C(=O)O)N1, 357.6
C-O: C[O] + O=C(O)C1N[CH]CS1, 354.7
C-C: COC1CS[CH]N1 + O=[C]O, 346.1
C-H: COC1CS[C](C(=O)O)N1 + [H], 326.0

**C=CC([SiH3])OC(=O)Cc1ccc(Cl)cc1**

C-H: C=CC([SiH3])OC(=O)Cc1c[c]c(Cl)cc1 + [H], 479.1
C-H: C=CC([SiH3])OC(=O)Cc1[c]cc(Cl)cc1 + [H], 474.5
C-H: [CH]=CC([SiH3])OC(=O)Cc1ccc(Cl)cc1 + [H], 468.3
C-H: C=[C]C([SiH3])OC(=O)Cc1ccc(Cl)cc1 + [H], 455.0
C-C: [CH2]C(=O)OC([SiH3])C=C + Clc1cc[c]cc1, 419.1
C-Cl: C=CC([SiH3])OC(=O)Cc1cc[c]cc1 + [Cl], 405.8
C-C: [CH]=C + O=C(Cc1ccc(Cl)cc1)O[CH][SiH3], 399.7
Si-H: C=CC([SiH2])OC(=O)Cc1ccc(Cl)cc1 + [H], 386.7
C-O: C=CC([O])[SiH3] + O=[C]Cc1ccc(Cl)cc1, 381.8
C-H: C=CC([SiH3])OC(=O)[CH]c1ccc(Cl)cc1 + [H], 354.4
C-C: C=CC([SiH3])O[C]=O + [CH2]c1ccc(Cl)cc1, 340.6
C-H: C=C[C]([SiH3])OC(=O)Cc1ccc(Cl)cc1 + [H], 334.0
C-O: C=C[CH][SiH3] + [O]C(=O)Cc1ccc(Cl)cc1, 298.1
C-Si: C=C[CH]OC(=O)Cc1ccc(Cl)cc1 + [SiH3], 281.9

**O=C(O)C(CO)CO**

O-H: [O]C(=O)C(CO)CO + [H], 468.9
C-O: O=[C]C(CO)CO + [OH], 464.5
O-H: [O]CC(CO)C(=O)O + [H], 451.3
C-H: O=C(O)C([CH]O)CO + [H], 409.4
C-H: O=C(O)[C](CO)CO + [H], 406.6
C-O: [CH2]C(CO)C(=O)O + [OH], 404.3
C-C: O=[C]O + OC[CH]CO, 399.2
C-C: O=C(O)[CH]CO + [CH2]O, 350.3